## Conformers of CC(C)[C@H]1NC[C@@H](OCc2cccc3c2NCNC3)CS1, calculated (gas phase, atoms numbered as in the SMILES, hydrogens last, machine-learned potential, ±0.4 kJ/mol)

conformer: shape, relative energy (kJ/mol)
- 1: C1-C2-C4-N5 -54°; C6-C7-O8-C9 176°; C7-O8-C9-C10 56°; O8-C9-C10-C11 -125°; C2 on C4 equatorial; O8 on C7 axial; hydrogen bond N16-H···O8 2.10 Å, 0.0
- 2: C1-C2-C4-N5 59°; C6-C7-O8-C9 176°; C7-O8-C9-C10 56°; O8-C9-C10-C11 -125°; C2 on C4 equatorial; O8 on C7 axial; hydrogen bond N16-H···O8 2.11 Å, 0.9
- 3: C1-C2-C4-N5 -62°; C6-C7-O8-C9 -162°; C7-O8-C9-C10 -82°; O8-C9-C10-C11 128°; C2 on C4 equatorial; O8 on C7 axial; hydrogen bond N16-H···O8 2.07 Å, 12.4
- 4: C1-C2-C4-N5 -64°; C6-C7-O8-C9 -163°; C7-O8-C9-C10 -74°; O8-C9-C10-C11 126°; hydrogen bond N16-H···O8 2.10 Å, 20.5
- 5: C1-C2-C4-N5 180°; C6-C7-O8-C9 -162°; C7-O8-C9-C10 -169°; O8-C9-C10-C11 -122°; hydrogen bond N16-H···O8 2.12 Å, 21.1